## Reaction energies (calculated, isolated molecules, 298.15 K, ±0.6 kcal/mol)

| reaction | heat of reaction (kcal/mol) |
| --- | --- |
| C#C (acetylene) + CC1CCN(C)CC1 ⇌ C#CC1CCN(C)CC1 + C (methane) | -6.6 |
| C#CC1CCN(C)CC1Cl + Cl (hydrogen chloride) ⇌ C#CC1CCN(C)CC1 + ClCl (chlorine) | 30.3 |
| C=CC1CCN(C)CC1 ⇌ C#CC1CCN(C)CC1 + [H][H] (hydrogen) | 40.2 |
| C#CC1CCN(C)C(Cl)C1 + Cl (hydrogen chloride) ⇌ C#CC1CCN(C)CC1 + ClCl (chlorine) | 36.4 |